Enthalpies of homolysis, calculated (gas phase, 298.15 K, ±1.9 kJ/mol):

C1Nc2[nH]nnc21

bond: radicals formed, enthalpy of homolysis (kJ/mol)
- N-H: C1[N]c2[nH]nnc21 + [H] (hydrogen atom), 357.0
- N-H: C1NC2=C1N=N[N]2 + [H] (hydrogen atom), 373.0
- C-H: [CH]1Nc2[nH]nnc21 + [H] (hydrogen atom), 406.5

C1Nc2nnsc2N1

- N-H: C1[N]c2snnc2N1 + [H] (hydrogen atom), 289.0
- N-H: C1[N]c2nnsc2N1 + [H] (hydrogen atom), 309.9
- C-H: [CH]1Nc2nnsc2N1 + [H] (hydrogen atom), 355.6

C1OC2CCC2CS1

- C-H: [CH]1SCOC2CCC12 + [H] (hydrogen atom), 382.4
- C-H: [CH]1OC2CCC2CS1 + [H] (hydrogen atom), 388.4
- C-H: C1O[C]2CCC2CS1 + [H] (hydrogen atom), 407.6
- C-H: C1OC2CC[C]2CS1 + [H] (hydrogen atom), 409.0
- C-H: [CH]1CC2OCSCC12 + [H] (hydrogen atom), 425.2
- C-H: [CH]1CC2CSCOC12 + [H] (hydrogen atom), 427.4

C1OC2CCC2O1

- C-H: [CH]1OC2CCC2O1 + [H] (hydrogen atom), 392.6
- C-H: [CH]1CC2OCOC12 + [H] (hydrogen atom), 417.9
- C-H: C1O[C]2CCC2O1 + [H] (hydrogen atom), 420.4

C1OC2CCSC2O1

- C-H: [CH]1CC2OCOC2S1 + [H] (hydrogen atom), 391.2
- C-H: [CH]1OC2CCSC2O1 + [H] (hydrogen atom), 394.4
- C-H: C1O[C]2SCCC2O1 + [H] (hydrogen atom), 404.1
- C-H: C1O[C]2CCSC2O1 + [H] (hydrogen atom), 407.5
- C-H: [CH]1CSC2OCOC12 + [H] (hydrogen atom), 420.5

C1OC2CNCC2S1

- C-H: [CH]1OC2CNCC2S1 + [H] (hydrogen atom), 376.5
- C-H: [CH]1NCC2SCOC12 + [H] (hydrogen atom), 377.4
- C-H: [CH]1NCC2OCSC12 + [H] (hydrogen atom), 377.6
- C-H: C1OC2CNC[C]2S1 + [H] (hydrogen atom), 391.4
- N-H: C1OC2C[N]CC2S1 + [H] (hydrogen atom), 392.2
- C-H: C1O[C]2CNCC2S1 + [H] (hydrogen atom), 404.1

C1OC2CSC2CS1

- C-H: [CH]1OC2CSC2CS1 + [H] (hydrogen atom), 385.5
- C-H: [CH]1SCOC2CSC12 + [H] (hydrogen atom), 387.0
- C-H: C1OC2CS[C]2CS1 + [H] (hydrogen atom), 387.4
- C-H: [CH]1SC2CSCOC12 + [H] (hydrogen atom), 395.0
- C-H: C1O[C]2CSC2CS1 + [H] (hydrogen atom), 407.8